# Calculated isomers (gas phase, 298.15 K)

## C3H2F3NO2 (±0.8 kJ/mol)

{"isomer": "O=[N+]([O-])/C=C/C(F)(F)F", "delta_h_relative_to_the_lowest_isomer_listed_kj_per_mol": 0.0}
{"isomer": "O=[N+]([O-])/C=C\\C(F)(F)F", "delta_h_relative_to_the_lowest_isomer_listed_kj_per_mol": 24.9}

## C11H13ClN4OS (±3 kJ/mol)

{"isomer": "CSc1cc([C@H](Cl)CO)c2ncc(NN)nc2c1", "delta_h_relative_to_the_lowest_isomer_listed_kj_per_mol": 0.0}
{"isomer": "CCN(O)c1c(SC)nc2cc(Cl)cnc2c1N", "delta_h_relative_to_the_lowest_isomer_listed_kj_per_mol": 33.6}

## C5H2ClF3OS (±2 kJ/mol)

{"isomer": "FC(F)(F)Oc1ccc(Cl)s1", "delta_h_relative_to_the_lowest_isomer_listed_kj_per_mol": 14.1}
{"isomer": "FC(F)(F)Oc1ccsc1Cl", "delta_h_relative_to_the_lowest_isomer_listed_kj_per_mol": 0.0}

## C4H9FN2 (±0.7 kJ/mol)

{"isomer": "CN(C)[C@H]1N[C@@H]1F", "delta_h_relative_to_the_lowest_isomer_listed_kj_per_mol": 0.0}
{"isomer": "CN(C)[C@H]1N[C@H]1F", "delta_h_relative_to_the_lowest_isomer_listed_kj_per_mol": 9.7}